Computed vibrations (gas phase, harmonic)

**COC(=O)BCN(C)C, C5H12BNO2**

Harmonic vibrations (cm^-1): 45, 71, 80, 127, 147, 164, 222, 261, 274, 304, 322, 369, 416, 501, 558, 611, 741, 811, 864, 921, 924, 1016, 1069, 1080, 1122, 1143, 1168, 1180, 1198, 1219, 1297, 1308, 1334, 1359, 1426, 1444, 1474, 1477, 1494, 1496, 1502, 1508, 1509, 1516, 1736, 2652, 2912, 2933, 2939, 2972, 3067, 3077, 3079, 3124, 3127, 3151, 3181
Zero-point energy: 460.7 kJ/mol
Entropy at 298.15 K (vibrations below 60 cm^-1 counted as 60): 433.8 J/(mol K)
Rotational constants (GHz): 2.753, 0.928, 0.827

**N[C@@H](c1nnon1)C(F)(F)F, C3H3F3N4O**

Harmonic vibrations (cm^-1): 45, 71, 97, 196, 234, 275, 320, 348, 364, 489, 531, 581, 666, 688, 694, 752, 805, 823, 916, 952, 1049, 1072, 1121, 1180, 1211, 1242, 1301, 1329, 1374, 1405, 1473, 1610, 1667, 3104, 3518, 3611
Zero-point energy: 222.0 kJ/mol
Entropy at 298.15 K (vibrations below 60 cm^-1 counted as 60): 404.0 J/(mol K)
Rotational constants (GHz): 2.246, 0.778, 0.722

**C1CN[C@@H]2O[C@@H](CCc3nn[nH]n3)CC[C@@H]2C1, C11H19N5O**

Harmonic vibrations (cm^-1): 24, 44, 73, 80, 99, 152, 167, 208, 254, 294, 316, 328, 348, 382, 419, 442, 484, 499, 523, 574, 578, 605, 656, 678, 730, 754, 768, 789, 835, 880, 890, 896, 924, 936, 948, 964, 1001, 1017, 1031, 1035, 1043, 1067, 1083, 1088, 1091, 1124, 1131, 1142, 1150, 1180, 1181, 1204, 1225, 1231, 1242, 1257, 1269, 1276, 1303, 1312, 1325, 1346, 1358, 1362, 1366, 1377, 1382, 1388, 1390, 1392, 1402, 1412, 1445, 1477, 1482, 1484, 1491, 1492, 1498, 1506, 1515, 1525, 1558, 2971, 3018, 3020, 3025, 3032, 3034, 3036, 3037, 3042, 3054, 3070, 3081, 3082, 3087, 3089, 3091, 3106, 3554, 3665
Zero-point energy: 827.2 kJ/mol
Entropy at 298.15 K (vibrations below 60 cm^-1 counted as 60): 501.5 J/(mol K)
Rotational constants (GHz): 0.722, 0.423, 0.300

**C1CN[C@@H]2O[C@H](CCc3nn[nH]n3)CC[C@@H]2C1, C11H19N5O**

Harmonic vibrations (cm^-1): 16, 23, 43, 70, 86, 136, 193, 204, 247, 271, 295, 336, 346, 365, 381, 460, 475, 494, 517, 530, 585, 620, 673, 686, 726, 736, 754, 781, 835, 869, 877, 894, 918, 920, 954, 969, 1000, 1014, 1029, 1039, 1053, 1067, 1076, 1096, 1108, 1119, 1128, 1140, 1156, 1184, 1195, 1204, 1218, 1233, 1247, 1249, 1256, 1280, 1298, 1328, 1333, 1351, 1355, 1360, 1370, 1375, 1379, 1385, 1388, 1402, 1415, 1422, 1438, 1475, 1479, 1480, 1489, 1491, 1495, 1503, 1509, 1519, 1554, 2945, 2971, 3006, 3023, 3034, 3037, 3046, 3047, 3052, 3067, 3072, 3081, 3087, 3090, 3097, 3106, 3135, 3573, 3665
Zero-point energy: 826.1 kJ/mol
Entropy at 298.15 K (vibrations below 60 cm^-1 counted as 60): 509.1 J/(mol K)
Rotational constants (GHz): 0.949, 0.269, 0.248